Relaxed molecules: calculated positions (Å); atoms in the order of the SMILES, hydrogens last

C1: at (-3.609, -1.276, -0.277)
C2: at (-2.899, -0.735, 0.712)
C3: at (-1.970, 0.426, 0.552)
C4: at (-0.500, 0.060, 0.852)
C5: at (0.020, -0.938, -0.136)
C6: at (1.093, -0.746, -0.901)
C7: at (1.926, 0.501, -0.853)
C8: at (3.379, 0.161, -0.575)
F9: at (3.550, -0.420, 0.614)
F10: at (4.146, 1.260, -0.595)
F11: at (3.867, -0.674, -1.501)
C12: at (1.420, 1.503, 0.142)
C13: at (0.343, 1.296, 0.897)
H14: at (-4.264, -2.118, -0.106)
H15: at (-3.554, -0.883, -1.284)
H16: at (-2.975, -1.157, 1.709)
H17: at (-2.264, 1.225, 1.237)
H18: at (-2.036, 0.824, -0.463)
H19: at (-0.486, -0.401, 1.848)
H20: at (-0.540, -1.859, -0.236)
H21: at (1.400, -1.510, -1.603)
H22: at (1.950, 0.960, -1.848)
H23: at (1.971, 2.430, 0.227)
H24: at (0.029, 2.070, 1.588)

Bonds of each atom but hydrogen, with their lengths:
C1: C2 1.332, H14 1.080, H15 1.082
C2: C1 1.332, C3 1.496, H16 1.085
C3: C2 1.496, C4 1.544, H17 1.093, H18 1.092
C4: C3 1.544, C5 1.498, C13 1.497, H19 1.098
C5: C4 1.498, C6 1.332, H20 1.083
C6: C5 1.332, C7 1.500, H21 1.082
C7: C6 1.500, C8 1.518, C12 1.500, H22 1.096
C8: C7 1.518, F9 1.334, F10 1.340, F11 1.339
F9: C8 1.334
F10: C8 1.340
F11: C8 1.339
C12: C7 1.500, C13 1.331, H23 1.082
C13: C4 1.497, C12 1.331, H24 1.084

Double bonds: C1=C2, C5=C6, C12=C13

SMILES: C=CC[C@H]1C=C[C@H](C(F)(F)F)C=C1


C1: at (2.439, 1.423, 1.370)
C2: at (1.737, 0.421, 0.817)
C3: at (0.391, 0.674, 0.359)
C4: at (-0.539, -0.122, -0.230)
C5: at (-1.872, 0.568, -0.482)
N6: at (-2.891, -0.201, -0.911)
O7: at (-1.983, 1.767, -0.299)
C8: at (-0.334, -1.525, -0.603)
O9: at (-1.215, -2.313, -0.899)
C10: at (1.045, -2.044, -0.686)
N11: at (2.095, -2.518, -0.793)
H12: at (2.013, 2.412, 1.469)
H13: at (3.447, 1.271, 1.725)
H14: at (2.186, -0.555, 0.731)
H15: at (0.028, 1.683, 0.533)
H16: at (-3.769, 0.254, -1.074)
H17: at (-2.778, -1.193, -1.024)

Bonds of each atom but hydrogen, with their lengths:
C1: C2 1.343, H12 1.081, H13 1.079
C2: C1 1.343, C3 1.444, H14 1.078
C3: C2 1.444, C4 1.358, H15 1.086
C4: C3 1.358, C5 1.522, C8 1.466
C5: C4 1.522, N6 1.347, O7 1.218
N6: C5 1.347, H16 1.002, H17 1.005
O7: C5 1.218
C8: C4 1.466, O9 1.218, C10 1.476
O9: C8 1.218
C10: C8 1.476, N11 1.157
N11: C10 1.157

Double bonds: C1=C2, C3=C4, C5=O7, C8=O9
Triple bond: C10#N11

SMILES: C=C/C=C(/C(N)=O)C(=O)C#N


C1: at (-0.332, 0.654, 3.866)
C2: at (-0.075, 0.814, 2.561)
C3: at (-1.110, 0.785, 1.541)
C4: at (-0.925, 0.920, 0.217)
C5: at (0.391, 1.110, -0.475)
C6: at (0.898, -0.185, -1.105)
C7: at (0.036, -0.683, -2.246)
C8: at (0.319, -2.081, -2.733)
O9: at (-0.826, 0.006, -2.745)
H10: at (-1.343, 0.491, 4.218)
H11: at (0.455, 0.680, 4.604)
H12: at (0.949, 0.971, 2.247)
H13: at (-2.121, 0.637, 1.903)
H14: at (-1.790, 0.861, -0.430)
H15: at (0.273, 1.854, -1.264)
H16: at (1.145, 1.482, 0.215)
H17: at (1.905, -0.048, -1.511)
H18: at (0.978, -0.976, -0.356)
H19: at (-0.266, -2.293, -3.622)
H20: at (0.063, -2.793, -1.947)
H21: at (1.382, -2.202, -2.942)

Bonds of each atom but hydrogen, with their lengths:
C1: C2 1.340, H10 1.083, H11 1.079
C2: C1 1.340, C3 1.453, H12 1.083
C3: C2 1.453, C4 1.344, H13 1.084
C4: C3 1.344, C5 1.499, H14 1.082
C5: C4 1.499, C6 1.527, H15 1.091, H16 1.088
C6: C5 1.527, C7 1.514, H17 1.094, H18 1.092
C7: C6 1.514, C8 1.507, O9 1.211
C8: C7 1.507, H19 1.085, H20 1.091, H21 1.090
O9: C7 1.211

Double bonds: C1=C2, C3=C4, C7=O9

SMILES: C=C/C=C\CCC(C)=O


C1: at (-1.344, 2.395, -0.288)
O2: at (-0.590, 1.229, -0.540)
C3: at (0.642, 1.246, 0.152)
C4: at (1.376, -0.050, -0.137)
C5: at (0.771, -1.260, 0.534)
C6: at (1.518, -2.006, 1.313)
O7: at (2.168, -2.682, 2.009)
C8: at (-0.678, -1.668, 0.301)
N9: at (-1.068, -1.790, -1.094)
H10: at (-0.798, 3.289, -0.601)
H11: at (-1.584, 2.484, 0.775)
H12: at (-2.264, 2.317, -0.859)
H13: at (1.241, 2.100, -0.186)
H14: at (0.468, 1.357, 1.229)
H15: at (2.414, 0.065, 0.177)
H16: at (1.387, -0.190, -1.221)
H17: at (-0.866, -2.615, 0.806)
H18: at (-1.337, -0.928, 0.753)
H19: at (-0.441, -2.412, -1.587)
H20: at (-1.013, -0.882, -1.535)

Bonds of each atom but hydrogen, with their lengths:
C1: O2 1.411, H10 1.093, H11 1.093, H12 1.086
O2: C1 1.411, C3 1.413
C3: O2 1.413, C4 1.517, H13 1.097, H14 1.097
C4: C3 1.517, C5 1.510, H15 1.091, H16 1.093
C5: C4 1.510, C6 1.312, C8 1.523
C6: C5 1.312, O7 1.168
O7: C6 1.168
C8: C5 1.523, N9 1.454, H17 1.090, H18 1.089
N9: C8 1.454, H19 1.011, H20 1.011

Double bonds: C5=C6, C6=O7

SMILES: COCCC(=C=O)CN